**Electron affinities of radicals (computed, isolated molecules, 298.15 K, machine-learned potential, ±2 kJ/mol)**

radical	anion	electron affinity (kJ/mol)
CN(C)[N]C(=O)NOC(F)(F)F	CN(C)[N-]C(=O)NOC(F)(F)F	219
CS[CH]C(=O)c1cccc(C#N)c1	CS[CH-]C(=O)c1cccc(C#N)c1	229
[CH2]C(=O)c1cccc(S(=O)(=O)NCC2CC2)c1	[CH2-]C(=O)c1cccc(S(=O)(=O)NCC2CC2)c1	251
CN(C)NC(=O)[N]OC(F)(F)F	CN(C)NC(=O)[N-]OC(F)(F)F	298
CC(=O)c1cccc(S(=O)(=O)[N]CC2CC2)c1	CC(=O)c1cccc(S(=O)(=O)[N-]CC2CC2)c1	321